Conformers, calculated (isolated molecules, atoms numbered as in the SMILES, hydrogens last, from a machine-learned potential, ±0.1 kcal/mol)

C#C[C@H]1N[C@H]1c1cccs1:

conformer	shape	relative energy (kcal/mol)
1	N4-C5-C6-C7 -26°	0.00
2	N4-C5-C6-C7 -179°	0.09

C#C[C@H]1N[C@@H]1c1cccs1:

conformer	shape	relative energy (kcal/mol)
1	N4-C5-C6-C7 173°	0.00
2	N4-C5-C6-C7 -1°	0.34

C#CC[C@H]1N[C@@H]1C(=C)C:

conformer	shape	relative energy (kcal/mol)
1	C2-C3-C4-N5 -39°; N5-C6-C7-C8 8°	0.00
2	C2-C3-C4-N5 -155°; N5-C6-C7-C8 15°	0.47
3	C2-C3-C4-N5 76°; N5-C6-C7-C8 7°	1.60
4	C2-C3-C4-N5 86°; N5-C6-C7-C8 -100°	2.02
5	C2-C3-C4-N5 -163°; N5-C6-C7-C8 -111°	2.41

C#CC[C@H]1N[C@H]1C(=O)OC:

conformer	shape	relative energy (kcal/mol)
1	C2-C3-C4-N5 -157°; N5-C6-C7-O8 14°; C6-C7-O9-C10 -178°	0.00
2	C2-C3-C4-N5 80°; N5-C6-C7-O8 15°; C6-C7-O9-C10 180°	0.81
3	C2-C3-C4-N5 -155°; N5-C6-C7-O8 22°; C6-C7-O9-C10 -177°	2.19
4	C2-C3-C4-N5 -155°; N5-C6-C7-O8 -163°; C6-C7-O9-C10 179°	2.71
5	C2-C3-C4-N5 80°; N5-C6-C7-O8 -169°; C6-C7-O9-C10 180°	3.07

C#CC[C@H]1N[C@@H]1C(C)=O:

conformer	shape	relative energy (kcal/mol)
1	C2-C3-C4-N5 -152°; N5-C6-C7-C8 167°; hydrogen bond N5-H···O9 2.28 Å	0.00
2	C2-C3-C4-N5 -154°; N5-C6-C7-C8 165°; hydrogen bond N5-H···O9 2.28 Å	0.00
3	C2-C3-C4-N5 88°; N5-C6-C7-C8 164°; hydrogen bond N5-H···O9 2.29 Å	1.03
4	C2-C3-C4-N5 -46°; N5-C6-C7-C8 163°; hydrogen bond N5-H···O9 2.29 Å	1.15

C#CC[C@H]1N[C@H]1C(F)(F)F:

conformer	shape	relative energy (kcal/mol)
1	C2-C3-C4-N5 -156°; N5-C6-C7-F8 36°	0.00
2	C2-C3-C4-N5 92°; N5-C6-C7-F8 33°	0.05
3	C2-C3-C4-N5 80°; N5-C6-C7-F8 141°	1.34
4	C2-C3-C4-N5 -163°; N5-C6-C7-F8 -93°	1.40